Calculated electron affinities of radicals (isolated molecules, 298.15 K, ±2 kJ/mol):

| radical | anion | electron affinity (kJ/mol) |
| --- | --- | --- |
| CC(=O)[C]1CC(C)CO1 | CC(=O)[C-]1CC(C)CO1 | 101.2 |
| [CH2]C(=O)C1CC(C)CO1 | [CH2-]C(=O)C1CC(C)CO1 | 188.2 |